# Enthalpies of homolysis of O=C(NC1NCC2CCSCCCC21)Oc1nnc[nH]1 (computed, gas phase, 298.15 K, from a machine-learned potential, ±0.7 kcal/mol)

bond	radicals formed	enthalpy of homolysis (kcal/mol)
C-N	O=[C]Oc1nnc[nH]1 + [NH]C1NCC2CCSCCCC21	106.5
C-N	[NH]C(=O)Oc1nnc[nH]1 + [CH]1NCC2CCSCCCC12	96.1
C-O	O=[C]NC1NCC2CCSCCCC21 + [O]c1nnc[nH]1	71.3
C-O	[O]C(=O)NC1NCC2CCSCCCC21 + [c]1nnc[nH]1	108.1
N-H	O=C([N]C1NCC2CCSCCCC21)Oc1nnc[nH]1 + [H]	108.9
C-H	O=C(N[C]1NCC2CCSCCCC12)Oc1nnc[nH]1 + [H]	91.7
N-H	O=C(NC1[N]CC2CCSCCCC21)Oc1nnc[nH]1 + [H]	93.7
C-H	O=C(NC1N[CH]C2CCSCCCC21)Oc1nnc[nH]1 + [H]	90.9
C-H	O=C(NC1NC[C]2CCSCCCC21)Oc1nnc[nH]1 + [H]	96.0
C-H	O=C(NC1NCC2[CH]CSCCCC21)Oc1nnc[nH]1 + [H]	95.1
C-H	O=C(NC1NCC2C[CH]SCCCC21)Oc1nnc[nH]1 + [H]	93.7
C-H	O=C(NC1NCC2CCS[CH]CCC21)Oc1nnc[nH]1 + [H]	95.6
C-H	O=C(NC1NCC2CCSC[CH]CC21)Oc1nnc[nH]1 + [H]	95.6
C-H	O=C(NC1NCC2CCSCC[CH]C21)Oc1nnc[nH]1 + [H]	95.6
C-H	O=C(NC1NCC2CCSCCC[C]21)Oc1nnc[nH]1 + [H]	93.7
C-H	O=C(NC1NCC2CCSCCCC21)Oc1nn[c][nH]1 + [H]	118.4
N-H	O=C(NC1NCC2CCSCCCC21)OC1=NN=C[N]1 + [H]	101.2